**Heats of reaction (calculated, gas phase, 298.15 K, ±0.04 eV)**

{"reaction": "C=CC(CC#N)C(=O)NCNC(C)=O + bromine, BrBr -> CC(=O)NCNC(=O)C(CC#N)C(Br)CBr", "delta_h_ev": -1.094}
{"reaction": "C=CC(CC#N)C(=O)NCNC(C)=O + water, O -> C=CC(CC(N)=O)C(=O)NCNC(C)=O", "delta_h_ev": -0.704}
{"reaction": "C=CC(CC(N)=O)C(=O)NCCN + hydrogen bromide, Br -> CC(Br)C(CC(N)=O)C(=O)NCCN", "delta_h_ev": -0.884}
{"reaction": "C=CC(CC(N)=O)C(=O)NCCN + hydrogen chloride, Cl -> NCCNC(=O)C(CCCl)CC(N)=O", "delta_h_ev": -0.671}
{"reaction": "C=CC(CCN)C(=O)NCCc1ccccc1 + 1,3-butadiene, C=CC=C -> NCCC(C(=O)NCCc1ccccc1)C1CC=CCC1", "delta_h_ev": -1.571}
{"reaction": "C=CC(CCN)C(=O)NCCc1ccccc1 + chlorine, ClCl -> C=CC(CCN)C(=O)NCCc1cccc(Cl)c1 + hydrogen chloride, Cl", "delta_h_ev": -1.165}
{"reaction": "C=CC(CCc1ccccc1)C(=O)NCC#N + nitric acid, O[N+](=O)[O-] -> C=CC(CCc1cccc([N+](=O)[O-])c1)C(=O)NCC#N + water, O", "delta_h_ev": -1.404}
{"reaction": "C=CC(CCc1ccccc1)C(=O)NCC#N + methane, C -> C=CC(CCc1ccccc1)C(=O)NC + acetonitrile, CC#N", "delta_h_ev": -0.045}
{"reaction": "C=CC(CCc1ccccc1)C(=O)NCCl + chlorine, ClCl -> C=CC(CCc1ccccc1Cl)C(=O)NCCl + hydrogen chloride, Cl", "delta_h_ev": -1.198}
{"reaction": "C=CC(CCc1ccccc1)C(=O)NCCl + nitric acid, O[N+](=O)[O-] -> C=CC(CCc1ccc([N+](=O)[O-])cc1)C(=O)NCCl + water, O", "delta_h_ev": -1.284}
{"reaction": "C=CC(CS(C)(=O)=O)C(=O)NCC(C)=O + methanol, CO -> C=CC(CS(C)(=O)=O)C(=O)NCC(C)(O)OC", "delta_h_ev": -0.597}
{"reaction": "C=CC(CS(C)(=O)=O)C(=O)NCC(C)=O + methane, C -> C=CCC(=O)NCC(C)=O + CCS(C)(=O)=O", "delta_h_ev": 0.218}